# Bond dissociation enthalpy by substituent (calculated, gas phase, 298.15 K, ±3 kJ/mol)

substituent: molecule, product, bond dissociation enthalpy (kJ/mol)
hydroxymethyl: COc1ccc2cccc(CO)c2c1, COc1c[c]c2cccc(CO)c2c1 + [H], 473
H: COc1ccc2ccccc2c1, COc1c[c]c2ccccc2c1 + [H], 473
hydroxy: COc1ccc2cccc(O)c2c1, COc1c[c]c2cccc(O)c2c1 + [H], 474
carboxy: COc1ccc2cccc(C(=O)O)c2c1, COc1c[c]c2cccc(C(=O)O)c2c1 + [H], 474
acetamido: COc1ccc2cccc(NC(C)=O)c2c1, COc1c[c]c2cccc(NC(C)=O)c2c1 + [H], 474